# Geometry, computed (gas phase, Å, at the energy minimum)

48
C13H25BF2N2O5
B -2.05 -0.73 2.44
N 2.62 1.78 -2.09
C 0.49 -0.59 1.91
C 0.68 0.76 -0.91
N 0.80 -1.15 3.24
H -1.76 -3.12 1.27
O 0.70 -2.40 -2.34
F 3.08 -0.79 3.13
C -1.56 1.62 -0.14
O 1.67 -2.65 -0.35
C -0.83 0.47 -0.85
H 1.82 0.50 3.96
H -0.92 -0.48 -2.82
H 0.94 1.09 -3.04
H -1.38 2.56 -0.67
C -1.19 -0.81 -0.08
C -0.71 -2.26 -0.45
H 0.01 -3.18 1.45
H 1.61 -2.55 -2.60
C 0.67 -2.45 -0.99
H 0.99 1.29 -0.01
H 0.21 4.55 -3.07
H 0.29 3.09 -4.08
H -1.39 -2.77 -1.12
O -1.87 -0.57 3.78
H 0.47 0.50 2.03
C 0.73 3.60 -3.22
C 1.93 -0.57 3.84
H 2.95 1.98 -1.16
H 1.79 3.79 -3.40
F 2.13 -1.14 5.05
H -1.33 1.24 -2.82
H -3.95 -0.47 2.64
H 1.28 -0.83 1.20
H -2.27 -0.88 -0.15
H -0.93 -0.74 3.99
H -2.63 1.42 -0.10
C -0.87 -1.08 1.43
H -2.48 0.07 -2.19
C 1.19 1.59 -2.09
O -3.32 -0.63 1.94
C -0.83 -2.60 1.05
H 0.94 -2.16 3.18
H -1.20 1.74 0.88
H 1.26 -0.16 -0.94
H 3.10 0.95 -2.42
C -1.42 0.31 -2.26
O 0.54 2.84 -2.04

Structure: CO[C@@H](N)CC(C)(C)[C@H]1[C@@H](C(=O)O)C[C@]1(CNC(F)F)B(O)O